## Geometry, calculated (isolated molecules, Å, at the energy minimum)

### C=C[C@H](O/C=C\OC(C)=O)c1ccc(N)cc1, C13H15NO3

Rotational constants (GHz): 0.650, 0.229, 0.187

32
C=C[C@H](O/C=C\OC(C)=O)c1ccc(N)cc1
C 2.47 2.13 -2.34
C 1.99 1.20 -1.52
C 0.60 1.22 -0.97
O 0.73 1.20 0.46
C -0.45 1.37 1.12
C -0.57 1.16 2.43
O 0.52 0.71 3.15
C 0.33 0.53 4.48
C 1.60 0.06 5.13
O -0.71 0.73 5.04
C -0.22 0.05 -1.47
C -0.14 -1.19 -0.84
C -0.86 -2.28 -1.33
C -1.67 -2.15 -2.46
N -2.34 -3.25 -2.98
C -1.74 -0.90 -3.09
C -1.03 0.18 -2.59
H 3.47 2.06 -2.74
H 1.87 2.98 -2.63
H 2.59 0.34 -1.23
H 0.11 2.15 -1.27
H -1.30 1.70 0.55
H -1.48 1.32 2.97
H 2.37 0.82 5.01
H 1.95 -0.84 4.63
H 1.42 -0.13 6.18
H 0.47 -1.30 0.04
H -0.79 -3.24 -0.83
H -2.54 -3.97 -2.31
H -3.15 -3.02 -3.53
H -2.37 -0.78 -3.96
H -1.10 1.14 -3.09

### CC(=O)[C@H]1[C@H]2CCCN(C(F)(F)C#N)[C@@H]2C[C@@]1([N+](=O)[O-])C(F)(F)F, C13H14F5N3O3

Rotational constants (GHz): 0.398, 0.184, 0.160

38
CC(=O)[C@H]1[C@H]2CCCN(C(F)(F)C#N)[C@@H]2C[C@@]1([N+](=O)[O-])C(F)(F)F
C 2.31 -2.14 2.20
C 1.41 -1.69 1.08
O 1.39 -2.22 -0.00
C 0.57 -0.44 1.37
C 0.65 0.61 0.25
C 1.96 0.81 -0.48
C 1.73 1.85 -1.57
C 0.57 1.46 -2.46
N -0.67 1.31 -1.67
C -1.81 1.17 -2.48
F -1.87 -0.02 -3.15
F -2.94 1.21 -1.73
C -1.91 2.25 -3.50
N -2.00 3.09 -4.28
C -0.50 0.24 -0.67
C -1.64 0.05 0.32
C -0.97 -0.69 1.49
N -1.44 -0.13 2.84
O -2.42 0.58 2.87
O -0.79 -0.48 3.82
C -1.42 -2.16 1.52
F -0.67 -2.91 2.33
F -1.36 -2.69 0.31
F -2.68 -2.24 1.94
H 3.08 -1.39 2.36
H 2.77 -3.09 1.94
H 1.74 -2.23 3.12
H 0.91 -0.03 2.32
H 0.38 1.58 0.70
H 2.75 1.13 0.20
H 2.28 -0.13 -0.94
H 2.62 1.96 -2.19
H 1.52 2.82 -1.12
H 0.80 0.52 -2.98
H 0.40 2.23 -3.21
H -0.27 -0.71 -1.17
H -2.49 -0.50 -0.06
H -2.00 1.01 0.67

### CC(=O)[C@H]1[C@@H]2CCCN(C(F)(F)C#N)[C@H]2C[C@@]1([N+](=O)[O-])C(F)(F)F, C13H14F5N3O3

Rotational constants (GHz): 0.383, 0.188, 0.161

38
CC(=O)[C@H]1[C@@H]2CCCN(C(F)(F)C#N)[C@H]2C[C@@]1([N+](=O)[O-])C(F)(F)F
C 1.22 -3.28 1.81
C 1.04 -2.47 0.56
O 1.51 -2.80 -0.50
C 0.28 -1.14 0.68
C 0.78 -0.11 -0.32
C 2.15 0.49 -0.07
C 2.36 1.60 -1.09
C 1.23 2.61 -1.07
N -0.07 1.95 -1.31
C -1.11 2.91 -1.45
F -2.25 2.31 -1.83
F -0.79 3.80 -2.40
C -1.41 3.67 -0.19
N -1.53 4.17 0.85
C -0.32 0.95 -0.27
C -1.58 0.10 -0.40
C -1.26 -1.15 0.44
N -1.99 -1.10 1.79
O -3.04 -0.49 1.85
O -1.48 -1.71 2.71
C -1.80 -2.40 -0.25
F -1.24 -2.54 -1.45
F -3.12 -2.31 -0.43
F -1.56 -3.51 0.45
H 1.89 -2.73 2.48
H 0.28 -3.40 2.34
H 1.67 -4.24 1.57
H 0.43 -0.78 1.70
H 0.77 -0.56 -1.31
H 2.93 -0.27 -0.15
H 2.19 0.90 0.95
H 2.43 1.16 -2.09
H 3.30 2.12 -0.90
H 1.22 3.12 -0.09
H 1.38 3.36 -1.84
H -0.30 1.43 0.72
H -1.70 -0.19 -1.44
H -2.49 0.57 -0.06

### C#Cc1cccn1[C@H](CO)/C(CO)=N/[C@@H]1CCCCO1, C15H20N2O3

Rotational constants (GHz): 0.631, 0.215, 0.195

40
C#Cc1cccn1[C@H](CO)/C(CO)=N/[C@@H]1CCCCO1
C -1.53 3.04 -4.12
C -1.61 3.03 -2.92
C -1.69 3.00 -1.50
C -2.16 3.94 -0.61
C -2.01 3.41 0.69
C -1.46 2.16 0.55
N -1.25 1.91 -0.78
C -0.78 0.66 -1.34
C -1.89 -0.39 -1.30
O -1.53 -1.57 -1.99
C 0.50 0.23 -0.65
C 1.60 1.27 -0.56
O 1.86 1.68 0.77
N 0.57 -0.97 -0.22
C 1.81 -1.43 0.40
C 1.84 -2.95 0.40
C 0.78 -3.52 1.34
C 0.95 -2.90 2.72
C 0.93 -1.39 2.62
O 1.94 -0.92 1.72
H -1.47 3.05 -5.18
H -2.55 4.91 -0.88
H -2.27 3.88 1.62
H -1.17 1.43 1.29
H -0.54 0.86 -2.39
H -2.14 -0.60 -0.26
H -2.77 0.02 -1.79
H -0.79 -1.92 -1.48
H 2.50 0.88 -1.04
H 1.30 2.16 -1.11
H 2.01 0.89 1.30
H 2.68 -1.03 -0.13
H 1.69 -3.30 -0.62
H 2.83 -3.27 0.72
H -0.21 -3.28 0.95
H 0.86 -4.60 1.39
H 1.90 -3.21 3.16
H 0.15 -3.22 3.40
H -0.05 -1.04 2.28
H 1.15 -0.91 3.57

### C#Cc1cccn1[C@H](CO)/C(CO)=N\[C@H]1CCCCO1, C15H20N2O3

Rotational constants (GHz): 0.598, 0.218, 0.215

40
C#Cc1cccn1[C@H](CO)/C(CO)=N\[C@H]1CCCCO1
C -0.87 -0.26 -4.35
C 0.08 -0.61 -3.69
C 1.25 -1.04 -3.00
C 2.43 -1.48 -3.57
C 3.31 -1.80 -2.52
C 2.65 -1.54 -1.34
N 1.39 -1.09 -1.63
C 0.50 -0.61 -0.56
C -0.99 -0.90 -0.81
O -1.72 0.18 -1.32
C 0.74 0.86 -0.25
C 1.35 1.70 -1.36
O 1.50 3.04 -0.99
N 0.47 1.50 0.81
C -0.17 1.00 1.99
C -1.62 1.46 2.01
C -2.31 0.98 3.28
C -2.10 -0.52 3.46
C -0.63 -0.85 3.37
O -0.08 -0.41 2.13
H -1.70 0.05 -4.93
H 2.60 -1.57 -4.63
H 4.31 -2.18 -2.61
H 2.96 -1.64 -0.32
H 0.79 -1.19 0.32
H -1.43 -1.13 0.16
H -1.07 -1.79 -1.44
H -1.52 0.26 -2.26
H 2.32 1.27 -1.64
H 0.70 1.62 -2.24
H 1.13 3.08 -0.09
H 0.36 1.45 2.84
H -2.11 1.05 1.12
H -1.65 2.55 1.93
H -3.37 1.23 3.25
H -1.88 1.51 4.14
H -2.64 -1.06 2.68
H -2.50 -0.86 4.42
H -0.08 -0.37 4.20
H -0.44 -1.92 3.42

### C/C(=C/c1ccco1)N(C)C, C9H13NO

Rotational constants (GHz): 2.330, 0.676, 0.569

24
C/C(=C/c1ccco1)N(C)C
C 1.88 1.74 0.74
C 0.85 0.72 0.37
C 1.20 -0.57 0.20
C 0.33 -1.69 -0.06
C -1.02 -1.89 -0.12
C -1.22 -3.29 -0.36
C 0.02 -3.83 -0.43
O 0.97 -2.88 -0.26
N -0.49 1.14 0.18
C -0.88 1.17 -1.23
C -0.87 2.36 0.86
H 1.89 2.57 0.03
H 1.69 2.17 1.73
H 2.87 1.29 0.76
H 2.25 -0.83 0.29
H -1.77 -1.13 0.02
H -2.15 -3.81 -0.46
H 0.38 -4.83 -0.61
H -0.37 1.98 -1.77
H -0.64 0.23 -1.71
H -1.95 1.33 -1.30
H -1.95 2.48 0.77
H -0.40 3.26 0.44
H -0.63 2.30 1.91